Bond dissociation enthalpies of CSc1nc(C(=O)O)nnc1C(=O)O, calculated (isolated molecules, 298.15 K, ±2 kJ/mol)

{"bond": "C-S", "radicals_formed": "[CH3] + O=C(O)c1nnc(C(=O)O)c([S])n1", "bond_dissociation_enthalpy_kj_per_mol": 313}
{"bond": "C-S", "radicals_formed": "C[S] + O=C(O)c1[c]nc(C(=O)O)nn1", "bond_dissociation_enthalpy_kj_per_mol": 370}
{"bond": "C-C", "radicals_formed": "CSc1n[c]nnc1C(=O)O + O=[C]O", "bond_dissociation_enthalpy_kj_per_mol": 406}
{"bond": "C-O", "radicals_formed": "CSc1nc([C]=O)nnc1C(=O)O + [OH]", "bond_dissociation_enthalpy_kj_per_mol": 452}
{"bond": "C-C", "radicals_formed": "CSc1[c]nnc(C(=O)O)n1 + O=[C]O", "bond_dissociation_enthalpy_kj_per_mol": 408}
{"bond": "C-O", "radicals_formed": "CSc1nc(C(=O)O)nnc1[C]=O + [OH]", "bond_dissociation_enthalpy_kj_per_mol": 458}
{"bond": "C-H", "radicals_formed": "[CH2]Sc1nc(C(=O)O)nnc1C(=O)O + [H]", "bond_dissociation_enthalpy_kj_per_mol": 400}
{"bond": "O-H", "radicals_formed": "CSc1nc(C([O])=O)nnc1C(=O)O + [H]", "bond_dissociation_enthalpy_kj_per_mol": 459}
{"bond": "O-H", "radicals_formed": "CSc1nc(C(=O)O)nnc1C([O])=O + [H]", "bond_dissociation_enthalpy_kj_per_mol": 466}